**Tautomeric equilibria (computed, gas phase, 298.15 K, machine-learned potential, ±0.5 kcal/mol)**

tautomer A: tautomer B | ΔH (A to B) (kcal/mol) | ΔG (A to B) (kcal/mol) | B at equilibrium (%)
OC(O)=C1CCCC1C(F)(F)F: O=C(O)C1CCCC1C(F)(F)F | -23.2 | -23.3 | >99